## Computed conformers of C=C(C#N)CO/C=C\O (gas phase, atoms numbered as in the SMILES, hydrogens last, ±0.1 kcal/mol)

conformer: shape, energy above the lowest (kcal/mol)
1: C1-C2-C5-O6 -128°; C2-C5-O6-C7 70°; C5-O6-C7-C8 -129°; C7-C8-O9-H16 4°, 0.00
2: C1-C2-C5-O6 -4°; C2-C5-O6-C7 -80°; C5-O6-C7-C8 -167°; C7-C8-O9-H16 1°, 0.15
3: C1-C2-C5-O6 4°; C2-C5-O6-C7 -172°; C5-O6-C7-C8 -138°; C7-C8-O9-H16 1°, 0.33
4: C1-C2-C5-O6 -126°; C2-C5-O6-C7 -168°; C5-O6-C7-C8 128°; C7-C8-O9-H16 0°, 0.76
5: C1-C2-C5-O6 103°; C2-C5-O6-C7 75°; C5-O6-C7-C8 -146°; C7-C8-O9-H16 0°, 1.50